Conformers (calculated, isolated molecules, atoms numbered as in the SMILES, hydrogens last, machine-learned potential, ±0.1 kcal/mol)

**COc1ccc2c(S(=O)(=O)[C@@H]3CCCCO3)c(F)ncc2c1**

conformer: shape | energy above the lowest (kcal/mol)
- 1: C1-O2-C3-C4 180°; C6-C7-S8-O9 136°; C7-S8-C11-C12 174°; S8 on C11 equatorial | 0.00
- 2: C1-O2-C3-C4 180°; C6-C7-S8-O9 -160°; C7-S8-C11-C12 -176°; S8 on C11 axial | 0.20
- 3: C1-O2-C3-C4 179°; C6-C7-S8-O9 -26°; C7-S8-C11-C12 67°; S8 on C11 equatorial | 0.74
- 4: C1-O2-C3-C4 -1°; C6-C7-S8-O9 134°; C7-S8-C11-C12 176°; S8 on C11 equatorial | 1.62
- 5: C1-O2-C3-C4 0°; C6-C7-S8-O9 -160°; C7-S8-C11-C12 -177°; S8 on C11 axial | 1.87

**COc1ccc2c(c1NC(C)=O)C[C@@H]1N(C(C)=O)CO[C@]21N(C)C**

- 1: C1-O2-C3-C4 1°; C7-C8-N9-C10 -52°; C8-N9-C10-C11 -176°; C14-N15-C16-C17 175°; O20-C21-N22-C23 -77° | 0.00
- 2: C1-O2-C3-C4 0°; C7-C8-N9-C10 -53°; C8-N9-C10-C11 -170°; C14-N15-C16-C17 -4°; O20-C21-N22-C23 48° | 0.06
- 3: C1-O2-C3-C4 -1°; C7-C8-N9-C10 60°; C8-N9-C10-C11 174°; C14-N15-C16-C17 -179°; O20-C21-N22-C23 56° | 0.44
- 4: C1-O2-C3-C4 0°; C7-C8-N9-C10 60°; C8-N9-C10-C11 172°; C14-N15-C16-C17 -180°; O20-C21-N22-C23 56° | 0.46
- 5: C1-O2-C3-C4 1°; C7-C8-N9-C10 -55°; C8-N9-C10-C11 -174°; C14-N15-C16-C17 176°; O20-C21-N22-C23 173° | 0.77

**COc1ccc2c[nH]cc2c1**

conformer: shape; energy above the lowest (kcal/mol)
- 1: C1-O2-C3-C4 -180°; 0.00
- 2: C1-O2-C3-C4 1°; 2.60

**COc1ccc2cc(O)ccc2c1C(F)(F)F**

conformer: shape | energy above the lowest (kcal/mol)
- 1: C1-O2-C3-C4 0°; C7-C8-O9-H24 0°; C12-C13-C14-F15 59° | 0.00
- 2: C1-O2-C3-C4 0°; C7-C8-O9-H24 -179°; C12-C13-C14-F15 59° | 0.30
- 3: C1-O2-C3-C4 82°; C7-C8-O9-H24 180°; C12-C13-C14-F15 -176° | 1.24